## Computed effects of one substituent (isolated molecules, 298.15 K, ±2 kJ/mol)

### Bond dissociation enthalpy

{"substituent": "formyl", "molecule": "O=CCOC(=O)NCC(F)(F)F", "product": "O=C[CH]OC(=O)NCC(F)(F)F + [H]", "bond_dissociation_enthalpy_kj_per_mol": 370.4}
{"substituent": "cyano", "molecule": "N#CCOC(=O)NCC(F)(F)F", "product": "N#C[CH]OC(=O)NCC(F)(F)F + [H]", "bond_dissociation_enthalpy_kj_per_mol": 378.7}
{"substituent": "acetyl", "molecule": "CC(=O)COC(=O)NCC(F)(F)F", "product": "CC(=O)[CH]OC(=O)NCC(F)(F)F + [H]", "bond_dissociation_enthalpy_kj_per_mol": 378.9}
{"substituent": "methoxycarbonyl", "molecule": "COC(=O)COC(=O)NCC(F)(F)F", "product": "COC(=O)[CH]OC(=O)NCC(F)(F)F + [H]", "bond_dissociation_enthalpy_kj_per_mol": 389.7}
{"substituent": "carboxy", "molecule": "O=C(O)COC(=O)NCC(F)(F)F", "product": "O=C(O)[CH]OC(=O)NCC(F)(F)F + [H]", "bond_dissociation_enthalpy_kj_per_mol": 394.3}
{"substituent": "cyclopropyl", "molecule": "O=C(NCC(F)(F)F)OCC1CC1", "product": "O=C(NCC(F)(F)F)O[CH]C1CC1 + [H]", "bond_dissociation_enthalpy_kj_per_mol": 406.5}
{"substituent": "mercapto", "molecule": "O=C(NCC(F)(F)F)OCS", "product": "O=C(NCC(F)(F)F)O[CH]S + [H]", "bond_dissociation_enthalpy_kj_per_mol": 407.5}
{"substituent": "amino", "molecule": "NCOC(=O)NCC(F)(F)F", "product": "N[CH]OC(=O)NCC(F)(F)F + [H]", "bond_dissociation_enthalpy_kj_per_mol": 407.8}
{"substituent": "bromo", "molecule": "O=C(NCC(F)(F)F)OCBr", "product": "O=C(NCC(F)(F)F)O[CH]Br + [H]", "bond_dissociation_enthalpy_kj_per_mol": 409.4}
{"substituent": "methyl", "molecule": "CCOC(=O)NCC(F)(F)F", "product": "C[CH]OC(=O)NCC(F)(F)F + [H]", "bond_dissociation_enthalpy_kj_per_mol": 410.8}
{"substituent": "hydroxy", "molecule": "O=C(NCC(F)(F)F)OCO", "product": "O=C(NCC(F)(F)F)O[CH]O + [H]", "bond_dissociation_enthalpy_kj_per_mol": 412.1}
{"substituent": "ethyl", "molecule": "CCCOC(=O)NCC(F)(F)F", "product": "CC[CH]OC(=O)NCC(F)(F)F + [H]", "bond_dissociation_enthalpy_kj_per_mol": 412.3}
{"substituent": "isopropyl", "molecule": "CC(C)COC(=O)NCC(F)(F)F", "product": "CC(C)[CH]OC(=O)NCC(F)(F)F + [H]", "bond_dissociation_enthalpy_kj_per_mol": 413.6}
{"substituent": "tert-butyl", "molecule": "CC(C)(C)COC(=O)NCC(F)(F)F", "product": "CC(C)(C)[CH]OC(=O)NCC(F)(F)F + [H]", "bond_dissociation_enthalpy_kj_per_mol": 414.8}
{"substituent": "benzyl", "molecule": "O=C(NCC(F)(F)F)OCCc1ccccc1", "product": "O=C(NCC(F)(F)F)O[CH]Cc1ccccc1 + [H]", "bond_dissociation_enthalpy_kj_per_mol": 416.2}
{"substituent": "H", "molecule": "COC(=O)NCC(F)(F)F", "product": "[CH2]OC(=O)NCC(F)(F)F + [H]", "bond_dissociation_enthalpy_kj_per_mol": 417.1}
{"substituent": "hydroxymethyl", "molecule": "O=C(NCC(F)(F)F)OCCO", "product": "O=C(NCC(F)(F)F)O[CH]CO + [H]", "bond_dissociation_enthalpy_kj_per_mol": 418.0}
{"substituent": "nitro", "molecule": "O=C(NCC(F)(F)F)OC[N+](=O)[O-]", "product": "O=C(NCC(F)(F)F)O[CH][N+](=O)[O-] + [H]", "bond_dissociation_enthalpy_kj_per_mol": 419.5}
{"substituent": "acetoxy", "molecule": "CC(=O)OCOC(=O)NCC(F)(F)F", "product": "CC(=O)O[CH]OC(=O)NCC(F)(F)F + [H]", "bond_dissociation_enthalpy_kj_per_mol": 425.2}
{"substituent": "fluoro", "molecule": "O=C(NCC(F)(F)F)OCF", "product": "O=C(NCC(F)(F)F)O[CH]F + [H]", "bond_dissociation_enthalpy_kj_per_mol": 428.2}

### Proton affinity

{"substituent": "trifluoromethoxy", "molecule": "C=C(C)CC(C=O)OC(F)(F)F", "product": "C=C(C)CC(C=[OH+])OC(F)(F)F", "proton_affinity_kj_per_mol": 772.6}
{"substituent": "4-pyridyl", "molecule": "C=C(C)CC(C=O)c1ccncc1", "product": "C=C(C)CC(C=[OH+])c1ccncc1", "proton_affinity_kj_per_mol": 804.6}
{"substituent": "H", "molecule": "C=C(C)CCC=O", "product": "C=C(C)CCC=[OH+]", "proton_affinity_kj_per_mol": 824.8}
{"substituent": "propargyl", "molecule": "C#CCC(C=O)CC(=C)C", "product": "C#CCC(C=[OH+])CC(=C)C", "proton_affinity_kj_per_mol": 825.9}
{"substituent": "cyclopropyl", "molecule": "C=C(C)CC(C=O)C1CC1", "product": "C=C(C)CC(C=[OH+])C1CC1", "proton_affinity_kj_per_mol": 829.6}
{"substituent": "4-methylphenyl", "molecule": "C=C(C)CC(C=O)c1ccc(C)cc1", "product": "C=C(C)CC(C=[OH+])c1ccc(C)cc1", "proton_affinity_kj_per_mol": 836.4}